Calculated enthalpies of homolysis (gas phase, 298.15 K, some bonds left out, ±2 kJ/mol):

COCC1C=CCCC1C1CO1:

{"bond": "C-O", "radicals_formed": "[CH3] (methyl radical) + [O]CC1C=CCCC1C1CO1", "enthalpy_of_homolysis_kj_per_mol": 349}
{"bond": "C-O", "radicals_formed": "C[O] (methoxy radical) + [CH2]C1C=CCCC1C1CO1", "enthalpy_of_homolysis_kj_per_mol": 362}
{"bond": "C-C", "radicals_formed": "[CH2]OC + [CH]1C=CCCC1C1CO1", "enthalpy_of_homolysis_kj_per_mol": 297}
{"bond": "C-C", "radicals_formed": "COCC1[CH]CCC=C1 + [CH]1CO1", "enthalpy_of_homolysis_kj_per_mol": 401}
{"bond": "C-H", "radicals_formed": "[CH2]OCC1C=CCCC1C1CO1 + [H] (hydrogen atom)", "enthalpy_of_homolysis_kj_per_mol": 402}
{"bond": "C-H", "radicals_formed": "CO[CH]C1C=CCCC1C1CO1 + [H] (hydrogen atom)", "enthalpy_of_homolysis_kj_per_mol": 398}
{"bond": "C-H", "radicals_formed": "COC[C]1C=CCCC1C1CO1 + [H] (hydrogen atom)", "enthalpy_of_homolysis_kj_per_mol": 348}
{"bond": "C-H", "radicals_formed": "COCC1[C]=CCCC1C1CO1 + [H] (hydrogen atom)", "enthalpy_of_homolysis_kj_per_mol": 460}
{"bond": "C-H", "radicals_formed": "COCC1C=[C]CCC1C1CO1 + [H] (hydrogen atom)", "enthalpy_of_homolysis_kj_per_mol": 458}
{"bond": "C-H", "radicals_formed": "COCC1C=C[CH]CC1C1CO1 + [H] (hydrogen atom)", "enthalpy_of_homolysis_kj_per_mol": 352}
{"bond": "C-H", "radicals_formed": "COCC1C=CC[CH]C1C1CO1 + [H] (hydrogen atom)", "enthalpy_of_homolysis_kj_per_mol": 415}
{"bond": "C-H", "radicals_formed": "COCC1C=CCC[C]1C1CO1 + [H] (hydrogen atom)", "enthalpy_of_homolysis_kj_per_mol": 398}
{"bond": "C-H", "radicals_formed": "COCC1C=CCCC1[C]1CO1 + [H] (hydrogen atom)", "enthalpy_of_homolysis_kj_per_mol": 429}
{"bond": "C-H", "radicals_formed": "COCC1C=CCCC1C1[CH]O1 + [H] (hydrogen atom)", "enthalpy_of_homolysis_kj_per_mol": 434}

NC(=O)C1CCC(c2ccccc2)CC1:

{"bond": "C-N", "radicals_formed": "[NH2] (amino radical) + O=[C]C1CCC(c2ccccc2)CC1", "enthalpy_of_homolysis_kj_per_mol": 411}
{"bond": "C-C", "radicals_formed": "N[C]=O + [CH]1CCC(c2ccccc2)CC1", "enthalpy_of_homolysis_kj_per_mol": 362}
{"bond": "C-C", "radicals_formed": "NC(=O)C1CC[CH]CC1 + [c]1ccccc1 (phenyl radical)", "enthalpy_of_homolysis_kj_per_mol": 428}
{"bond": "N-H", "radicals_formed": "[NH]C(=O)C1CCC(c2ccccc2)CC1 + [H] (hydrogen atom)", "enthalpy_of_homolysis_kj_per_mol": 468}
{"bond": "C-H", "radicals_formed": "NC(=O)[C]1CCC(c2ccccc2)CC1 + [H] (hydrogen atom)", "enthalpy_of_homolysis_kj_per_mol": 388}
{"bond": "C-H", "radicals_formed": "NC(=O)C1[CH]CC(c2ccccc2)CC1 + [H] (hydrogen atom)", "enthalpy_of_homolysis_kj_per_mol": 416}
{"bond": "C-H", "radicals_formed": "NC(=O)C1C[CH]C(c2ccccc2)CC1 + [H] (hydrogen atom)", "enthalpy_of_homolysis_kj_per_mol": 413}
{"bond": "C-H", "radicals_formed": "NC(=O)C1CC[C](c2ccccc2)CC1 + [H] (hydrogen atom)", "enthalpy_of_homolysis_kj_per_mol": 372}
{"bond": "C-H", "radicals_formed": "NC(=O)C1CCC(c2[c]cccc2)CC1 + [H] (hydrogen atom)", "enthalpy_of_homolysis_kj_per_mol": 467}
{"bond": "C-H", "radicals_formed": "NC(=O)C1CCC(c2c[c]ccc2)CC1 + [H] (hydrogen atom)", "enthalpy_of_homolysis_kj_per_mol": 470}
{"bond": "C-H", "radicals_formed": "NC(=O)C1CCC(c2cc[c]cc2)CC1 + [H] (hydrogen atom)", "enthalpy_of_homolysis_kj_per_mol": 472}

CC(=O)OCC=CCOO:

{"bond": "C-C", "radicals_formed": "[CH3] (methyl radical) + O=[C]OCC=CCOO", "enthalpy_of_homolysis_kj_per_mol": 393}
{"bond": "C-O", "radicals_formed": "C[C]=O (acetyl radical) + [O]CC=CCOO", "enthalpy_of_homolysis_kj_per_mol": 424}
{"bond": "C-O", "radicals_formed": "CC([O])=O + [CH2]C=CCOO", "enthalpy_of_homolysis_kj_per_mol": 310}
{"bond": "C-C", "radicals_formed": "[CH2]OC(C)=O + [CH]=CCOO", "enthalpy_of_homolysis_kj_per_mol": 424}
{"bond": "C-O", "radicals_formed": "[CH2]C=CCOC(C)=O + [O]O", "enthalpy_of_homolysis_kj_per_mol": 234}
{"bond": "O-O", "radicals_formed": "CC(=O)OCC=CC[O] + [OH] (hydroxyl radical)", "enthalpy_of_homolysis_kj_per_mol": 191}
{"bond": "C-H", "radicals_formed": "[CH2]C(=O)OCC=CCOO + [H] (hydrogen atom)", "enthalpy_of_homolysis_kj_per_mol": 412}
{"bond": "C-H", "radicals_formed": "CC(=O)O[CH]C=CCOO + [H] (hydrogen atom)", "enthalpy_of_homolysis_kj_per_mol": 351}
{"bond": "C-H", "radicals_formed": "CC(=O)OC[C]=CCOO + [H] (hydrogen atom)", "enthalpy_of_homolysis_kj_per_mol": 460}
{"bond": "C-H", "radicals_formed": "CC(=O)OCC=[C]COO + [H] (hydrogen atom)", "enthalpy_of_homolysis_kj_per_mol": 458}
{"bond": "C-H", "radicals_formed": "CC(=O)OCC=C[CH]OO + [H] (hydrogen atom)", "enthalpy_of_homolysis_kj_per_mol": 351}
{"bond": "O-H", "radicals_formed": "CC(=O)OCC=CCO[O] + [H] (hydrogen atom)", "enthalpy_of_homolysis_kj_per_mol": 363}

C#CCC=COC(C=C)CO:

{"bond": "C-C", "radicals_formed": "[C]#C + [CH2]C=COC(C=C)CO", "enthalpy_of_homolysis_kj_per_mol": 454}
{"bond": "C-C", "radicals_formed": "C#C[CH2] + [CH]=COC(C=C)CO", "enthalpy_of_homolysis_kj_per_mol": 385}
{"bond": "C-O", "radicals_formed": "[CH]=CCC#C + C=CC([O])CO", "enthalpy_of_homolysis_kj_per_mol": 426}
{"bond": "C-O", "radicals_formed": "C#CCC=C[O] + C=C[CH]CO", "enthalpy_of_homolysis_kj_per_mol": 219}
{"bond": "C-C", "radicals_formed": "C#CCC=CO[CH]CO + [CH]=C (vinyl radical)", "enthalpy_of_homolysis_kj_per_mol": 416}
{"bond": "C-C", "radicals_formed": "C#CCC=CO[CH]C=C + [CH2]O", "enthalpy_of_homolysis_kj_per_mol": 302}
{"bond": "C-O", "radicals_formed": "C#CCC=COC([CH2])C=C + [OH] (hydroxyl radical)", "enthalpy_of_homolysis_kj_per_mol": 409}
{"bond": "C-H", "radicals_formed": "[C]#CCC=COC(C=C)CO + [H] (hydrogen atom)", "enthalpy_of_homolysis_kj_per_mol": 557}
{"bond": "C-H", "radicals_formed": "C#C[CH]C=COC(C=C)CO + [H] (hydrogen atom)", "enthalpy_of_homolysis_kj_per_mol": 323}
{"bond": "C-H", "radicals_formed": "C#CC[C]=COC(C=C)CO + [H] (hydrogen atom)", "enthalpy_of_homolysis_kj_per_mol": 470}
{"bond": "C-H", "radicals_formed": "C#CCC=[C]OC(C=C)CO + [H] (hydrogen atom)", "enthalpy_of_homolysis_kj_per_mol": 459}
{"bond": "C-H", "radicals_formed": "C#CCC=CO[C](C=C)CO + [H] (hydrogen atom)", "enthalpy_of_homolysis_kj_per_mol": 356}
{"bond": "C-H", "radicals_formed": "C#CCC=COC([C]=C)CO + [H] (hydrogen atom)", "enthalpy_of_homolysis_kj_per_mol": 457}
{"bond": "C-H", "radicals_formed": "[CH]=CC(CO)OC=CCC#C + [H] (hydrogen atom)", "enthalpy_of_homolysis_kj_per_mol": 470}
{"bond": "C-H", "radicals_formed": "C#CCC=COC([CH]O)C=C + [H] (hydrogen atom)", "enthalpy_of_homolysis_kj_per_mol": 406}
{"bond": "O-H", "radicals_formed": "C#CCC=COC(C=C)C[O] + [H] (hydrogen atom)", "enthalpy_of_homolysis_kj_per_mol": 451}

C#CC=CCF:

{"bond": "C-C", "radicals_formed": "[C]#C + [CH]=CCF", "enthalpy_of_homolysis_kj_per_mol": 580}
{"bond": "C-C", "radicals_formed": "[CH]=CC#C + [CH2]F", "enthalpy_of_homolysis_kj_per_mol": 436}
{"bond": "C-F", "radicals_formed": "C#CC=C[CH2] + [F] (fluorine atom)", "enthalpy_of_homolysis_kj_per_mol": 388}
{"bond": "C-H", "radicals_formed": "[C]#CC=CCF + [H] (hydrogen atom)", "enthalpy_of_homolysis_kj_per_mol": 548}
{"bond": "C-H", "radicals_formed": "C#C[C]=CCF + [H] (hydrogen atom)", "enthalpy_of_homolysis_kj_per_mol": 428}
{"bond": "C-H", "radicals_formed": "C#CC=[C]CF + [H] (hydrogen atom)", "enthalpy_of_homolysis_kj_per_mol": 468}
{"bond": "C-H", "radicals_formed": "C#CC=C[CH]F + [H] (hydrogen atom)", "enthalpy_of_homolysis_kj_per_mol": 335}

CSCSCCl:

{"bond": "C-S", "radicals_formed": "[CH3] (methyl radical) + [S]CSCCl", "enthalpy_of_homolysis_kj_per_mol": 315}
{"bond": "C-S", "radicals_formed": "C[S] + [CH2]SCCl", "enthalpy_of_homolysis_kj_per_mol": 286}
{"bond": "C-S", "radicals_formed": "[CH2]SC + [S]CCl", "enthalpy_of_homolysis_kj_per_mol": 289}
{"bond": "C-S", "radicals_formed": "CSC[S] + [CH2]Cl", "enthalpy_of_homolysis_kj_per_mol": 303}
{"bond": "C-Cl", "radicals_formed": "[CH2]SCSC + [Cl] (chlorine atom)", "enthalpy_of_homolysis_kj_per_mol": 323}
{"bond": "C-H", "radicals_formed": "[CH2]SCSCCl + [H] (hydrogen atom)", "enthalpy_of_homolysis_kj_per_mol": 396}
{"bond": "C-H", "radicals_formed": "CS[CH]SCCl + [H] (hydrogen atom)", "enthalpy_of_homolysis_kj_per_mol": 383}
{"bond": "C-H", "radicals_formed": "CSCS[CH]Cl + [H] (hydrogen atom)", "enthalpy_of_homolysis_kj_per_mol": 397}

COP(OC)OCCCl:

{"bond": "C-O", "radicals_formed": "[CH3] (methyl radical) + COP([O])OCCCl", "enthalpy_of_homolysis_kj_per_mol": 246}
{"bond": "O-P", "radicals_formed": "C[O] (methoxy radical) + CO[P]OCCCl", "enthalpy_of_homolysis_kj_per_mol": 399}
{"bond": "O-P", "radicals_formed": "CO[P]OC + [O]CCCl", "enthalpy_of_homolysis_kj_per_mol": 402}
{"bond": "C-O", "radicals_formed": "COP([O])OC + [CH2]CCl", "enthalpy_of_homolysis_kj_per_mol": 245}
{"bond": "C-C", "radicals_formed": "[CH2]OP(OC)OC + [CH2]Cl", "enthalpy_of_homolysis_kj_per_mol": 365}
{"bond": "C-Cl", "radicals_formed": "[CH2]COP(OC)OC + [Cl] (chlorine atom)", "enthalpy_of_homolysis_kj_per_mol": 358}
{"bond": "C-H", "radicals_formed": "[CH2]OP(OC)OCCCl + [H] (hydrogen atom)", "enthalpy_of_homolysis_kj_per_mol": 412}
{"bond": "C-H", "radicals_formed": "COP(OC)O[CH]CCl + [H] (hydrogen atom)", "enthalpy_of_homolysis_kj_per_mol": 395}
{"bond": "C-H", "radicals_formed": "COP(OC)OC[CH]Cl + [H] (hydrogen atom)", "enthalpy_of_homolysis_kj_per_mol": 412}

CC(C)(CS(C)(=O)=O)C(F)(F)F:

{"bond": "C-C", "radicals_formed": "[CH3] (methyl radical) + C[C](CS(C)(=O)=O)C(F)(F)F", "enthalpy_of_homolysis_kj_per_mol": 357}
{"bond": "C-C", "radicals_formed": "C[C](C)C(F)(F)F + [CH2]S(C)(=O)=O", "enthalpy_of_homolysis_kj_per_mol": 369}
{"bond": "C-S", "radicals_formed": "[CH2]C(C)(C)C(F)(F)F + C[S](=O)=O", "enthalpy_of_homolysis_kj_per_mol": 291}
{"bond": "C-S", "radicals_formed": "CC(C)(C[S](=O)=O)C(F)(F)F + [CH3] (methyl radical)", "enthalpy_of_homolysis_kj_per_mol": 299}
{"bond": "C-C", "radicals_formed": "C[C](C)CS(C)(=O)=O + F[C](F)F", "enthalpy_of_homolysis_kj_per_mol": 390}
{"bond": "C-F", "radicals_formed": "CC(C)(CS(C)(=O)=O)[C](F)F + [F] (fluorine atom)", "enthalpy_of_homolysis_kj_per_mol": 534}
{"bond": "C-H", "radicals_formed": "[CH2]C(C)(CS(C)(=O)=O)C(F)(F)F + [H] (hydrogen atom)", "enthalpy_of_homolysis_kj_per_mol": 431}
{"bond": "C-H", "radicals_formed": "CC(C)([CH]S(C)(=O)=O)C(F)(F)F + [H] (hydrogen atom)", "enthalpy_of_homolysis_kj_per_mol": 420}
{"bond": "C-H", "radicals_formed": "[CH2]S(=O)(=O)CC(C)(C)C(F)(F)F + [H] (hydrogen atom)", "enthalpy_of_homolysis_kj_per_mol": 437}